**Conformers (computed, gas phase, atoms numbered as in the SMILES, hydrogens last, from a machine-learned potential, ±0.1 kcal/mol)**

COc1ncccc1CC[C@@]12C[C@@H](C)[C@@H]1S2:

| conformer | shape | relative energy (kcal/mol) |
| --- | --- | --- |
| 1 | C1-O2-C3-N4 1°; C7-C8-C9-C10 107°; C8-C9-C10-C11 -53°; C9-C10-C11-C12 82° | 0.00 |
| 2 | C1-O2-C3-N4 1°; C7-C8-C9-C10 106°; C8-C9-C10-C11 -54°; C9-C10-C11-C12 83° | 0.00 |
| 3 | C1-O2-C3-N4 -2°; C7-C8-C9-C10 -113°; C8-C9-C10-C11 61°; C9-C10-C11-C12 -173° | 0.67 |
| 4 | C1-O2-C3-N4 0°; C7-C8-C9-C10 -103°; C8-C9-C10-C11 -176°; C9-C10-C11-C12 73° | 1.01 |

CS(=O)(=O)[C@@H]1CCCC[C@H]1CN:

| conformer | shape | relative energy (kcal/mol) |
| --- | --- | --- |
| 1 | C1-S2-C5-C6 76°; C9-C10-C11-N12 71°; C10-C11-N12-H28 -153°; S2 on C5 equatorial; C11 on C10 equatorial; hydrogen bond N12-H···O4 2.25 Å | 0.00 |
| 2 | C1-S2-C5-C6 -147°; C9-C10-C11-N12 66°; C10-C11-N12-H28 -67°; S2 on C5 equatorial; C11 on C10 equatorial | 1.14 |
| 3 | C1-S2-C5-C6 77°; C9-C10-C11-N12 70°; C10-C11-N12-H28 72°; S2 on C5 equatorial; C11 on C10 equatorial | 1.44 |
| 4 | C1-S2-C5-C6 -65°; C9-C10-C11-N12 -176°; C10-C11-N12-H28 -177°; S2 on C5 axial; C11 on C10 axial | 1.77 |
| 5 | C1-S2-C5-C6 -41°; C9-C10-C11-N12 -62°; C10-C11-N12-H28 170°; S2 on C5 equatorial; C11 on C10 equatorial | 2.46 |

O=[N+]([O-])c1ccnc(Cc2ccccc2)c1:

| conformer | shape | relative energy (kcal/mol) |
| --- | --- | --- |
| 1 | O1-N2-C4-C5 177°; N7-C8-C9-C10 91°; C8-C9-C10-C11 108° | 0.00 |
| 2 | O1-N2-C4-C5 -180°; N7-C8-C9-C10 -87°; C8-C9-C10-C11 71° | 0.01 |
| 3 | O1-N2-C4-C5 179°; N7-C8-C9-C10 111°; C8-C9-C10-C11 -68° | 0.09 |

C#C[P@@H]Cc1ccc(Cl)cc1:

| conformer | shape | relative energy (kcal/mol) |
| --- | --- | --- |
| 1 | C2-P3-C4-C5 53°; P3-C4-C5-C6 85° | 0.00 |
| 2 | C2-P3-C4-C5 168°; P3-C4-C5-C6 85° | 0.42 |
| 3 | C2-P3-C4-C5 -74°; P3-C4-C5-C6 94° | 0.42 |

19
C#C[P@@H]Cc1ccc(Cl)cc1 conformer 1, 0.00 kcal/mol
C -0.046 -3.375 -0.082
C 0.668 -2.601 -0.679
P 1.698 -1.569 -1.676
C 0.587 -0.089 -1.871
C 0.058 0.499 -0.601
C 0.813 1.425 0.121
C 0.349 1.953 1.318
C -0.887 1.546 1.801
Cl -1.476 2.199 3.294
C -1.660 0.629 1.104
C -1.181 0.111 -0.093
H -0.667 -4.048 0.457
H 2.476 -1.056 -0.615
H -0.224 -0.404 -2.528
H 1.181 0.643 -2.422
H 1.777 1.741 -0.258
H 0.933 2.674 1.872
H -2.621 0.328 1.494
H -1.779 -0.608 -0.637

19
C#C[P@@H]Cc1ccc(Cl)cc1 conformer 2, 0.42 kcal/mol
C -3.961 -0.507 -2.708
C -2.945 -0.039 -2.244
P -1.568 0.765 -1.479
C -1.188 -0.474 -0.142
C 0.149 -0.151 0.459
C 0.267 0.795 1.477
C 1.507 1.126 2.008
C 2.644 0.507 1.507
Cl 4.194 0.913 2.162
C 2.556 -0.435 0.491
C 1.308 -0.755 -0.028
H -4.846 -0.925 -3.123
H -0.588 0.320 -2.393
H -1.208 -1.483 -0.549
H -1.981 -0.388 0.600
H -0.622 1.277 1.863
H 1.595 1.855 2.800
H 3.452 -0.908 0.118
H 1.235 -1.490 -0.819

19
C#C[P@@H]Cc1ccc(Cl)cc1 conformer 3, 0.42 kcal/mol
C -2.826 0.810 -1.909
C -2.012 1.511 -1.351
P -0.882 2.473 -0.391
C 0.681 1.511 -0.706
C 0.676 0.221 0.060
C 0.230 -0.957 -0.537
C 0.193 -2.151 0.174
C 0.604 -2.162 1.499
Cl 0.563 -3.644 2.393
C 1.050 -1.002 2.119
C 1.079 0.182 1.395
H -3.539 0.199 -2.407
H -0.665 3.473 -1.366
H 1.498 2.151 -0.367
H 0.802 1.332 -1.772
H -0.094 -0.942 -1.569
H -0.149 -3.063 -0.291
H 1.370 -1.031 3.150
H 1.424 1.088 1.876